Relaxed molecules, computed positions (Å). Atoms in the order of the SMILES, hydrogens last

atom x y z
O1 -3.78 -0.10 -2.02
C2 -2.83 0.40 -1.57
C3 -1.74 0.95 -1.08
Cl4 -1.97 2.31 -0.03
C5 -0.36 0.47 -1.37
C6 0.38 -0.02 -0.14
C7 1.73 0.24 0.02
C8 2.38 -0.25 1.15
N9 1.78 -0.97 2.10
C10 0.48 -1.21 1.93
C11 -0.26 -0.76 0.85
H12 0.21 1.28 -1.83
H13 -0.42 -0.34 -2.10
H14 2.28 0.82 -0.71
H15 3.44 -0.06 1.30
H16 0.00 -1.79 2.71
H17 -1.32 -0.97 0.78

SMILES: O=C=C(Cl)Cc1ccncc1

---

atom x y z
C1 -0.95 -0.34 2.41
Si2 0.23 0.16 1.05
C3 -0.16 1.89 0.48
C4 1.99 0.09 1.69
C5 0.06 -1.04 -0.40
C6 -1.36 -1.11 -0.90
C7 -1.52 -0.49 -2.07
C8 -0.22 0.09 -2.56
C9 0.82 -0.60 -1.67
H10 -0.85 0.32 3.27
H11 -0.77 -1.36 2.74
H12 -1.99 -0.28 2.07
H13 -0.13 2.59 1.32
H14 0.56 2.24 -0.27
H15 -1.15 1.95 0.03
H16 2.70 0.37 0.92
H17 2.12 0.76 2.53
H18 2.24 -0.92 2.02
H19 0.40 -2.02 -0.05
H20 -2.16 -1.57 -0.33
H21 -2.46 -0.36 -2.58
H22 -0.05 -0.10 -3.62
H23 -0.21 1.18 -2.43
H24 1.68 0.04 -1.46
H25 1.20 -1.49 -2.18

SMILES: C[Si](C)(C)[C@H]1C=CCC1

---

atom x y z
N1 -1.59 -1.13 -0.39
C2 -0.50 -1.90 -0.19
O3 -0.52 -3.07 0.10
C4 0.84 -1.22 -0.42
O5 0.75 0.21 -0.52
C6 0.66 0.92 0.61
S7 0.76 0.36 2.13
C8 0.44 2.36 0.26
Cl9 -1.20 2.55 -0.43
H10 -2.49 -1.55 -0.22
H11 -1.53 -0.15 -0.59
H12 1.24 -1.55 -1.37
H13 1.51 -1.50 0.39
H14 0.49 2.98 1.15
H15 1.14 2.69 -0.50

SMILES: NC(=O)COC(=S)CCl

---

atom x y z
C1 -0.65 -1.84 0.15
C2 -0.51 -2.97 0.86
C3 -1.29 -4.19 0.59
C4 -2.73 -4.26 0.85
O5 -2.22 -4.14 -0.48
C6 0.07 -0.58 0.37
C7 0.86 -0.34 1.50
C8 1.52 0.87 1.64
C9 1.41 1.86 0.66
C10 0.62 1.64 -0.47
C11 0.46 2.67 -1.53
C12 1.62 3.56 -1.91
C13 0.44 4.13 -1.18
C14 -0.04 0.42 -0.59
H15 -1.35 -1.86 -0.68
H16 0.20 -3.03 1.68
H17 -0.74 -5.13 0.64
H18 -3.20 -5.21 1.07
H19 -3.22 -3.37 1.22
H20 0.94 -1.09 2.28
H21 2.13 1.05 2.51
H22 1.94 2.79 0.79
H23 -0.18 2.37 -2.34
H24 1.74 3.81 -2.95
H25 2.54 3.43 -1.36
H26 0.56 4.39 -0.14
H27 -0.24 4.77 -1.73
H28 -0.66 0.24 -1.47

SMILES: C(=C\[C@H]1CO1)/c1cccc(C2CC2)c1